# Computed reaction enthalpies from bond strengths (gas phase, 298.15 K, bond dissociation enthalpies in kJ/mol, ±2 kJ/mol)

CC(=O)OOC(=O)CCN + ClCl (chlorine) -> NCCC(=O)OOC(=O)CCl + Cl (hydrogen chloride)
Broken: C-H in CC(=O)OOC(=O)CCN 415.2, Cl-Cl in ClCl (chlorine) 242.0
Formed: C-Cl in NCCC(=O)OOC(=O)CCl 316.0, H-Cl in Cl (hydrogen chloride) 431.1
ΔH = 657.2 - 747.1 = -89.9 kJ/mol

CC(=O)OOC(=O)CCl + O (water) -> O=C(CO)OOC(=O)CCl + [H][H] (hydrogen)
Broken: C-H in CC(=O)OOC(=O)CCl 415.8, O-H in O (water) 496.4
Formed: C-O in O=C(CO)OOC(=O)CCl 374.9, H-H in [H][H] (hydrogen) 435.4
ΔH = 912.2 - 810.3 = 101.9 kJ/mol